## Computed effects of one substituent (gas phase, 298.15 K, machine-learned potential, ±0.6 kcal/mol)

### Bond dissociation enthalpy

| substituent | molecule | product | bond dissociation enthalpy (kcal/mol) |
| --- | --- | --- | --- |
| acetyl | CC(=O)c1ccc2ccc(C(C)=O)nc2c1 | CC(=O)c1ccc2[c]cc(C(C)=O)nc2c1 + [H] | 112.6 |
| amino | CC(=O)c1ccc2ccc(N)nc2c1 | CC(=O)c1ccc2[c]cc(N)nc2c1 + [H] | 112.8 |
| methylsulfonyl | CC(=O)c1ccc2ccc(S(C)(=O)=O)nc2c1 | CC(=O)c1ccc2[c]cc(S(C)(=O)=O)nc2c1 + [H] | 113.0 |
| methoxy | COc1ccc2ccc(C(C)=O)cc2n1 | COc1c[c]c2ccc(C(C)=O)cc2n1 + [H] | 113.1 |
| acetoxy | CC(=O)Oc1ccc2ccc(C(C)=O)cc2n1 | CC(=O)Oc1c[c]c2ccc(C(C)=O)cc2n1 + [H] | 113.3 |

| substituent | molecule | product | bond dissociation enthalpy (kcal/mol) |
| --- | --- | --- | --- |
| tert-butyl | CC(C)(C)c1ccc2nc(Cl)[nH]c2c1 | CC(C)(C)c1c[c]c2nc(Cl)[nH]c2c1 + [H] | 114.5 |
| phenyl | Clc1nc2ccc(-c3ccccc3)cc2[nH]1 | Clc1nc2[c]cc(-c3ccccc3)cc2[nH]1 + [H] | 114.8 |
| mercapto | Sc1ccc2nc(Cl)[nH]c2c1 | Sc1c[c]c2nc(Cl)[nH]c2c1 + [H] | 114.8 |
| methoxycarbonyl | COC(=O)c1ccc2nc(Cl)[nH]c2c1 | COC(=O)c1c[c]c2nc(Cl)[nH]c2c1 + [H] | 115.1 |
| nitro | O=[N+]([O-])c1ccc2nc(Cl)[nH]c2c1 | O=[N+]([O-])c1c[c]c2nc(Cl)[nH]c2c1 + [H] | 115.7 |

### Hydrolysis of the C(=O)-O bond with O

| substituent | molecule | product | reaction enthalpy (kcal/mol) |
| --- | --- | --- | --- |
| cyclopropyl | O=C(O)COC(=O)c1cccc(C2CC2)c1 | O=C(O)CO + O=C(O)c1cccc(C2CC2)c1 | 1.0 |
| dimethylamino | CN(C)c1cccc(C(=O)OCC(=O)O)c1 | CN(C)c1cccc(C(=O)O)c1 + O=C(O)CO | 1.1 |
| hydroxy | O=C(O)COC(=O)c1cccc(O)c1 | O=C(O)CO + O=C(O)c1cccc(O)c1 | 1.1 |
| methylthio | CSc1cccc(C(=O)OCC(=O)O)c1 | CSc1cccc(C(=O)O)c1 + O=C(O)CO | 1.1 |
| carbamoyl | NC(=O)c1cccc(C(=O)OCC(=O)O)c1 | NC(=O)c1cccc(C(=O)O)c1 + O=C(O)CO | 1.3 |